Effects of one substituent (computed, isolated molecules, 298.15 K, from a machine-learned potential, ±2 kJ/mol):

Addition of methanol to the carbonyl group with CO:

substituent: molecule, product, reaction enthalpy (kJ/mol)
fluoro: C=CC(O)CC(=O)CF, C=CC(O)CC(O)(CF)OC, -53
phenoxy: C=CC(O)CC(=O)COc1ccccc1, C=CC(O)CC(O)(COc1ccccc1)OC, -46
bromo: C=CC(O)CC(=O)CBr, C=CC(O)CC(O)(CBr)OC, -42
benzyl: C=CC(O)CC(=O)CCc1ccccc1, C=CC(O)CC(O)(CCc1ccccc1)OC, -36
2-hydroxyethyl: C=CC(O)CC(=O)CCCO, C=CC(O)CC(O)(CCCO)OC, -35
H: C=CC(O)CC(C)=O, C=CC(O)CC(C)(O)OC, -30
trimethylsilyl: C=CC(O)CC(=O)C[Si](C)(C)C, C=CC(O)CC(O)(C[Si](C)(C)C)OC, -17

Bond dissociation enthalpy:

substituent: molecule, product, bond dissociation enthalpy (kJ/mol)
carbamoyl: NC(=O)COC(=O)C[N+](=O)[O-], NC(=O)COC(=O)[CH][N+](=O)[O-] + [H], 414
methoxy: COCOC(=O)C[N+](=O)[O-], COCOC(=O)[CH][N+](=O)[O-] + [H], 414
aminomethyl: NCCOC(=O)C[N+](=O)[O-], NCCOC(=O)[CH][N+](=O)[O-] + [H], 414
methylsulfonyl: CS(=O)(=O)COC(=O)C[N+](=O)[O-], CS(=O)(=O)COC(=O)[CH][N+](=O)[O-] + [H], 414
vinyl: C=CCOC(=O)C[N+](=O)[O-], C=CCOC(=O)[CH][N+](=O)[O-] + [H], 414
isopropyl: CC(C)COC(=O)C[N+](=O)[O-], CC(C)COC(=O)[CH][N+](=O)[O-] + [H], 414
bromo: O=C(C[N+](=O)[O-])OCBr, O=C([CH][N+](=O)[O-])OCBr + [H], 414
acetamido: CC(=O)NCOC(=O)C[N+](=O)[O-], CC(=O)NCOC(=O)[CH][N+](=O)[O-] + [H], 414
chloro: O=C(C[N+](=O)[O-])OCCl, O=C([CH][N+](=O)[O-])OCCl + [H], 414
methyl: CCOC(=O)C[N+](=O)[O-], CCOC(=O)[CH][N+](=O)[O-] + [H], 414
hydroxymethyl: O=C(C[N+](=O)[O-])OCCO, O=C([CH][N+](=O)[O-])OCCO + [H], 414
H: COC(=O)C[N+](=O)[O-], COC(=O)[CH][N+](=O)[O-] + [H], 414
cyano: N#CCOC(=O)C[N+](=O)[O-], N#CCOC(=O)[CH][N+](=O)[O-] + [H], 414
fluoro: O=C(C[N+](=O)[O-])OCF, O=C([CH][N+](=O)[O-])OCF + [H], 414
dimethylamino: CN(C)COC(=O)C[N+](=O)[O-], CN(C)COC(=O)[CH][N+](=O)[O-] + [H], 415
nitro: O=C(C[N+](=O)[O-])OC[N+](=O)[O-], O=C([CH][N+](=O)[O-])OC[N+](=O)[O-] + [H], 415
cyclopropyl: O=C(C[N+](=O)[O-])OCC1CC1, O=C([CH][N+](=O)[O-])OCC1CC1 + [H], 415
formyl: O=CCOC(=O)C[N+](=O)[O-], O=CCOC(=O)[CH][N+](=O)[O-] + [H], 415
hydroxy: O=C(C[N+](=O)[O-])OCO, O=C([CH][N+](=O)[O-])OCO + [H], 415
carboxy: O=C(O)COC(=O)C[N+](=O)[O-], O=C(O)COC(=O)[CH][N+](=O)[O-] + [H], 415
trifluoromethyl: O=C(C[N+](=O)[O-])OCC(F)(F)F, O=C([CH][N+](=O)[O-])OCC(F)(F)F + [H], 416
mercapto: O=C(C[N+](=O)[O-])OCS, O=C([CH][N+](=O)[O-])OCS + [H], 416
phenyl: O=C(C[N+](=O)[O-])OCc1ccccc1, O=C([CH][N+](=O)[O-])OCc1ccccc1 + [H], 416
acetoxy: CC(=O)OCOC(=O)C[N+](=O)[O-], CC(=O)OCOC(=O)[CH][N+](=O)[O-] + [H], 416
methylthio: CSCOC(=O)C[N+](=O)[O-], CSCOC(=O)[CH][N+](=O)[O-] + [H], 416
4-methylphenyl: Cc1ccc(COC(=O)C[N+](=O)[O-])cc1, Cc1ccc(COC(=O)[CH][N+](=O)[O-])cc1 + [H], 416
ethynyl: C#CCOC(=O)C[N+](=O)[O-], C#CCOC(=O)[CH][N+](=O)[O-] + [H], 416
amino: NCOC(=O)C[N+](=O)[O-], NCOC(=O)[CH][N+](=O)[O-] + [H], 417
ethyl: CCCOC(=O)C[N+](=O)[O-], CCCOC(=O)[CH][N+](=O)[O-] + [H], 418
acetyl: CC(=O)COC(=O)C[N+](=O)[O-], CC(=O)COC(=O)[CH][N+](=O)[O-] + [H], 418
benzyl: O=C(C[N+](=O)[O-])OCCc1ccccc1, O=C([CH][N+](=O)[O-])OCCc1ccccc1 + [H], 418
tert-butyl: CC(C)(C)COC(=O)C[N+](=O)[O-], CC(C)(C)COC(=O)[CH][N+](=O)[O-] + [H], 419
methoxycarbonyl: COC(=O)COC(=O)C[N+](=O)[O-], COC(=O)COC(=O)[CH][N+](=O)[O-] + [H], 420

phenyl: C#Cc1cc(-c2ccccc2)on1, C#Cc1[c]c(-c2ccccc2)on1 + [H], 510
tert-butyl: C#Cc1cc(C(C)(C)C)on1, C#Cc1[c]c(C(C)(C)C)on1 + [H], 510
cyclopropyl: C#Cc1cc(C2CC2)on1, C#Cc1[c]c(C2CC2)on1 + [H], 510
methylsulfonyl: C#Cc1cc(S(C)(=O)=O)on1, C#Cc1[c]c(S(C)(=O)=O)on1 + [H], 510
isopropyl: C#Cc1cc(C(C)C)on1, C#Cc1[c]c(C(C)C)on1 + [H], 510
ethyl: C#Cc1cc(CC)on1, C#Cc1[c]c(CC)on1 + [H], 510
methyl: C#Cc1cc(C)on1, C#Cc1[c]c(C)on1 + [H], 510
aminomethyl: C#Cc1cc(CN)on1, C#Cc1[c]c(CN)on1 + [H], 511
vinyl: C#Cc1cc(C=C)on1, C#Cc1[c]c(C=C)on1 + [H], 511
dimethylamino: C#Cc1cc(N(C)C)on1, C#Cc1[c]c(N(C)C)on1 + [H], 511
hydroxymethyl: C#Cc1cc(CO)on1, C#Cc1[c]c(CO)on1 + [H], 512
H: C#Cc1ccon1, C#Cc1[c]con1 + [H], 512
benzyl: C#Cc1cc(Cc2ccccc2)on1, C#Cc1[c]c(Cc2ccccc2)on1 + [H], 513
methoxy: C#Cc1cc(OC)on1, C#Cc1[c]c(OC)on1 + [H], 513
amino: C#Cc1cc(N)on1, C#Cc1[c]c(N)on1 + [H], 513
methylthio: C#Cc1cc(SC)on1, C#Cc1[c]c(SC)on1 + [H], 513
ethynyl: C#Cc1cc(C#C)on1, C#Cc1[c]c(C#C)on1 + [H], 513
acetoxy: C#Cc1cc(OC(C)=O)on1, C#Cc1[c]c(OC(C)=O)on1 + [H], 514
bromo: C#Cc1cc(Br)on1, C#Cc1[c]c(Br)on1 + [H], 515
methoxycarbonyl: C#Cc1cc(C(=O)OC)on1, C#Cc1[c]c(C(=O)OC)on1 + [H], 516
chloro: C#Cc1cc(Cl)on1, C#Cc1[c]c(Cl)on1 + [H], 516
acetyl: C#Cc1cc(C(C)=O)on1, C#Cc1[c]c(C(C)=O)on1 + [H], 516
formyl: C#Cc1cc(C=O)on1, C#Cc1[c]c(C=O)on1 + [H], 516
carboxy: C#Cc1cc(C(=O)O)on1, C#Cc1[c]c(C(=O)O)on1 + [H], 516
cyano: C#Cc1cc(C#N)on1, C#Cc1[c]c(C#N)on1 + [H], 516
trifluoromethyl: C#Cc1cc(C(F)(F)F)on1, C#Cc1[c]c(C(F)(F)F)on1 + [H], 516
acetamido: C#Cc1cc(NC(C)=O)on1, C#Cc1[c]c(NC(C)=O)on1 + [H], 517
hydroxy: C#Cc1cc(O)on1, C#Cc1[c]c(O)on1 + [H], 517
carbamoyl: C#Cc1cc(C(N)=O)on1, C#Cc1[c]c(C(N)=O)on1 + [H], 517
fluoro: C#Cc1cc(F)on1, C#Cc1[c]c(F)on1 + [H], 518
nitro: C#Cc1cc([N+](=O)[O-])on1, C#Cc1[c]c([N+](=O)[O-])on1 + [H], 519